Reaction thermochemistry, calculated (gas phase, 298.15 K, machine-learned potential, ±0.05 eV):

reaction: reaction enthalpy (eV)
NCc1occ(N)c1C=CC12CCCCC1COCN2 + hydrogen chloride (Cl) -> NCc1occ(N)c1C(Cl)CC12CCCCC1COCN2: -0.578
NCc1occ(N)c1C=CC12CCCCC1COCN2 + hydrogen bromide (Br) -> NCc1occ(N)c1C(Br)CC12CCCCC1COCN2: -0.436
NCc1oncc1O + nitric acid (O[N+](=O)[O-]) -> NCc1onc([N+](=O)[O-])c1O + water (O): -0.947